# Calculated geometry and vibrations (isolated molecules, Å, at the energy minimum)

## COc1ccc([C@@](O)(C#N)CC(F)F)cc1, C11H11F2NO2

Frequencies (harmonic, cm-1): 21, 46, 56, 97, 100, 112, 158, 183, 215, 228, 260, 282, 330, 339, 401, 421, 430, 438, 446, 490, 505, 551, 566, 595, 623, 647, 726, 755, 812, 826, 851, 881, 932, 955, 987, 999, 1032, 1080, 1106, 1130, 1139, 1151, 1163, 1183, 1200, 1213, 1225, 1270, 1295, 1319, 1340, 1344, 1405, 1416, 1445, 1454, 1468, 1480, 1508, 1517, 1556, 1631, 1664, 2279, 3024, 3072, 3094, 3111, 3135, 3162, 3175, 3204, 3223, 3225, 3807
Zero-point energy: 129.4 kcal/mol
Entropy at 298.15 K (vibrations below 60 cm^-1 counted as 60): 516.8 J/(mol K)
Rotational constants (GHz): 1.163, 0.238, 0.233

27
COc1ccc([C@@](O)(C#N)CC(F)F)cc1 C11H11F2NO2
H -1.8535 -0.8071 -1.3912
C 1.3310 0.4690 -2.0706
C 1.9899 1.2961 -3.1438
C 0.2177 0.4268 0.9735
C -1.1295 -1.3496 1.8753
O -1.5627 -2.1857 2.8513
O -0.9909 1.1568 -2.3836
H -0.6492 1.4803 -3.2230
C -1.7419 -1.4994 0.6298
H 0.1277 -2.2679 4.0517
F 3.0507 0.6242 -3.6460
H 2.3255 2.2769 -2.8114
H -2.5093 -2.2515 0.5179
C 0.0692 1.1055 -1.4579
F 1.1192 1.4984 -4.1855
C -0.3839 0.2781 -0.2678
H 2.0651 0.3031 -1.2830
C 0.4104 2.4822 -1.0089
H -1.1037 -1.0787 4.5466
C -1.3709 -0.6943 -0.4326
H 0.9726 1.1879 1.1250
N 0.7325 3.5481 -0.6956
C -0.9431 -2.0692 4.1185
H -1.4121 -2.8162 4.7493
C -0.1446 -0.3812 2.0489
H 0.3377 -0.2367 3.0026
H 1.0461 -0.4959 -2.4895

## COc1ccc([C@@](O)(C#N)CC(N)=O)cc1, C11H12N2O3

Frequencies (harmonic, cm-1): 26, 40, 53, 77, 100, 112, 159, 188, 202, 242, 263, 301, 307, 328, 364, 401, 423, 440, 458, 499, 531, 534, 588, 601, 622, 644, 669, 698, 735, 787, 810, 830, 844, 880, 917, 963, 976, 982, 1032, 1075, 1081, 1112, 1128, 1148, 1183, 1195, 1213, 1238, 1255, 1293, 1295, 1337, 1344, 1425, 1447, 1464, 1477, 1482, 1507, 1518, 1556, 1632, 1634, 1664, 1745, 2278, 3024, 3064, 3093, 3122, 3161, 3176, 3208, 3212, 3226, 3590, 3605, 3746
Zero-point energy: 138.1 kcal/mol
Entropy at 298.15 K (vibrations below 60 cm^-1 counted as 60): 520.4 J/(mol K)
Rotational constants (GHz): 1.316, 0.249, 0.240

28
COc1ccc([C@@](O)(C#N)CC(N)=O)cc1 C11H12N2O3
C 0.6786 -0.4041 -1.1924
O -4.2732 -0.4550 -0.4378
H -5.3747 0.8700 1.3469
C 2.1122 0.0911 1.1317
O -1.8397 -1.4325 -1.0785
H 2.6896 0.2751 2.0258
H -2.0030 1.1536 -0.6296
N -2.0202 -2.2123 2.2390
C -1.7524 -1.6137 1.2862
C 2.0311 -0.0731 -1.2729
C -2.2187 0.5548 0.2560
H 2.5026 -0.0225 -2.2418
H 0.1215 -0.6112 -2.0934
H -1.8502 1.0879 1.1314
C 0.7723 -0.2424 1.1993
H -2.8091 -1.3533 -1.1214
H 4.3107 1.3378 -1.9592
C -1.4485 -0.7735 0.0935
O 4.0655 0.5079 -0.0723
N -4.3897 1.0383 1.2451
H 5.7694 0.8353 -1.0784
C 4.7435 0.5730 -1.3125
C 0.0406 -0.4889 0.0354
H 4.7208 -0.3905 -1.8241
C 2.7490 0.1790 -0.1084
C -3.7141 0.3231 0.3233
H 0.2975 -0.3305 2.1683
H -3.9114 1.5766 1.9406

## COc1ccc([C@@](O)(C#N)CC2CCC2)cc1, C14H17NO2

Frequencies (harmonic, cm-1): 30, 43, 52, 83, 98, 116, 137, 150, 202, 206, 233, 241, 269, 315, 335, 354, 381, 421, 433, 435, 449, 508, 541, 595, 618, 643, 653, 680, 747, 778, 800, 811, 829, 850, 864, 913, 939, 947, 960, 978, 986, 994, 1030, 1056, 1059, 1079, 1096, 1131, 1142, 1171, 1183, 1202, 1202, 1214, 1216, 1255, 1259, 1265, 1277, 1288, 1290, 1306, 1338, 1341, 1349, 1367, 1410, 1451, 1480, 1481, 1485, 1491, 1507, 1517, 1518, 1554, 1629, 1664, 2283, 3025, 3040, 3044, 3052, 3058, 3069, 3093, 3094, 3115, 3120, 3133, 3162, 3187, 3189, 3208, 3222, 3807
Zero-point energy: 178.4 kcal/mol
Entropy at 298.15 K (vibrations below 60 cm^-1 counted as 60): 538.6 J/(mol K)
Rotational constants (GHz): 0.653, 0.315, 0.262

34
COc1ccc([C@@](O)(C#N)CC2CCC2)cc1 C14H17NO2
H 2.3812 -3.4140 -1.8632
H -0.4345 -0.6529 -1.6315
C 0.0903 0.2412 1.2552
H 3.0999 -1.7904 -1.8763
H 0.2176 3.5199 0.3502
H 1.1662 0.1021 -1.7115
H 2.6508 -2.0484 0.9487
O -2.2658 3.4011 -0.0454
C -3.6591 3.2235 -0.2199
H 1.3535 -0.0470 3.4225
C -0.1847 2.5383 0.5552
C 1.9745 -1.2924 0.5440
C 1.1341 -1.7774 -2.8336
C 1.0424 -0.8614 1.6815
C 1.2729 -1.8240 -0.6870
C 0.6249 1.5072 0.9876
O 1.9000 -0.4256 2.7273
H 1.5094 -1.3173 -3.7442
C 0.6323 -0.8494 -1.7068
H 2.5764 -0.4191 0.2846
H 0.5499 -2.5957 -0.4107
H 1.6830 1.6801 1.1295
H -3.1561 0.8870 0.5243
C -1.5560 2.3261 0.3784
C 0.2820 -2.0481 2.1458
H -4.1388 2.9330 0.7159
C 2.1635 -2.3487 -1.8352
H -1.7076 -0.9248 1.2931
H -3.8680 2.4733 -0.9840
H 0.3844 -2.5230 -3.0937
C -1.2709 0.0429 1.0856
C -2.1010 1.0757 0.6455
N -0.3033 -2.9769 2.5094
H -4.0436 4.1852 -0.5409

## COc1ccc([C@@](O)(C#N)CN(C)C)cc1, C12H16N2O2

Frequencies (harmonic, cm-1): 23, 41, 49, 91, 98, 128, 152, 178, 213, 227, 239, 254, 264, 276, 336, 375, 398, 411, 422, 437, 446, 470, 508, 547, 599, 613, 645, 665, 732, 758, 806, 825, 845, 860, 932, 953, 974, 987, 1031, 1068, 1071, 1080, 1089, 1124, 1127, 1142, 1183, 1198, 1200, 1214, 1222, 1259, 1289, 1311, 1319, 1339, 1347, 1386, 1433, 1449, 1453, 1470, 1480, 1493, 1498, 1507, 1508, 1516, 1518, 1522, 1555, 1631, 1664, 2279, 2970, 2972, 3000, 3023, 3086, 3092, 3098, 3100, 3132, 3158, 3160, 3181, 3200, 3217, 3223, 3613
Zero-point energy: 167.2 kcal/mol
Entropy at 298.15 K (vibrations below 60 cm^-1 counted as 60): 531.3 J/(mol K)
Rotational constants (GHz): 1.148, 0.256, 0.238

32
COc1ccc([C@@](O)(C#N)CN(C)C)cc1 C12H16N2O2
H -2.8849 -2.7070 -0.2034
C -3.1753 -2.3540 0.7838
H 3.1636 3.9615 -3.9373
C 1.7425 0.1755 -2.3649
C 0.6099 -0.4273 2.2777
C 2.7309 3.6021 -3.0101
C 0.2002 -0.9004 0.9288
H -0.1827 -2.7360 1.1501
H -1.5208 -0.9397 -0.2961
O 0.5683 -2.2462 0.7728
H -2.8027 -2.3232 3.3743
O 2.5007 2.2189 -3.1979
C 1.2005 -0.6068 -1.3618
H 2.0115 -0.2489 -3.3214
C -2.3785 -1.4676 2.8529
C -1.3358 -0.8027 0.7689
H -3.9433 -1.5771 0.6694
C 0.8721 -0.0451 -0.1261
C 1.6377 2.1083 -0.9268
H -3.1251 -0.6617 2.8399
H 0.8706 1.7572 1.0374
H 1.0455 -1.6636 -1.5204
H -3.6111 -3.1858 1.3340
C 1.0981 1.3079 0.0793
H 3.4293 3.7777 -2.1903
H -1.6838 0.1985 1.0501
H 1.8068 3.1555 -0.7322
H 1.7982 4.1330 -2.8127
C 1.9618 1.5387 -2.1537
N 0.9092 -0.0472 3.3283
H -1.5094 -1.1259 3.4066
N -2.0041 -1.8685 1.5006

## COc1ccc(C[C@@](O)(Br)C#N)cc1, C10H10BrNO2

Frequencies (harmonic, cm-1): 34, 44, 79, 98, 127, 147, 188, 200, 255, 278, 304, 346, 369, 384, 412, 428, 459, 482, 525, 570, 582, 623, 647, 732, 772, 826, 842, 849, 879, 958, 971, 983, 1031, 1039, 1080, 1130, 1177, 1182, 1199, 1213, 1237, 1238, 1298, 1331, 1339, 1357, 1418, 1456, 1478, 1481, 1508, 1517, 1557, 1626, 1665, 2295, 3026, 3054, 3096, 3125, 3164, 3172, 3192, 3210, 3223, 3733
Zero-point energy: 114.7 kcal/mol
Entropy at 298.15 K (vibrations below 60 cm^-1 counted as 60): 491.7 J/(mol K)
Rotational constants (GHz): 1.156, 0.263, 0.232

24
COc1ccc(C[C@@](O)(Br)C#N)cc1 C10H10BrNO2
H 0.8200 -2.8330 -0.4161
O -1.0498 -2.4784 -2.0669
C -2.1233 -2.1741 -2.9386
H 1.5292 -1.2740 1.3708
C 0.5413 1.1932 1.9327
C -1.4024 -0.3414 -0.9607
C 2.2228 2.8879 2.5507
H -2.2048 -3.0176 -3.6148
H 2.3465 0.7564 0.2592
C 0.7179 -0.9990 0.7081
O 2.7292 1.3940 0.8767
H -0.2672 1.8298 2.2854
H -2.2332 -0.0702 -1.5929
H -1.9211 -1.2669 -3.5097
H -3.0569 -2.0568 -2.3868
C 1.6888 2.0911 1.4414
H 0.9397 0.6452 2.7890
C 0.0721 0.2314 0.8805
H -1.5102 1.4787 0.1550
C 0.3259 -1.8816 -0.2836
C -0.9907 0.5379 0.0371
Br 0.9658 3.4186 0.1421
N 2.5970 3.4825 3.4687
C -0.7367 -1.5539 -1.1271

## COc1ccc(C[C@@](O)(C#N)[C@@H]2CO2)cc1, C12H13NO3

Frequencies (harmonic, cm-1): 32, 48, 52, 91, 99, 138, 153, 172, 238, 249, 268, 280, 317, 351, 358, 424, 436, 459, 469, 495, 527, 554, 575, 646, 648, 715, 747, 781, 829, 836, 845, 864, 881, 936, 957, 980, 993, 1032, 1056, 1081, 1099, 1129, 1135, 1162, 1169, 1183, 1188, 1200, 1213, 1226, 1244, 1283, 1292, 1338, 1344, 1353, 1396, 1448, 1459, 1480, 1486, 1507, 1518, 1529, 1557, 1629, 1665, 2295, 3024, 3051, 3093, 3110, 3134, 3160, 3168, 3171, 3184, 3207, 3223, 3236, 3746
Zero-point energy: 145.3 kcal/mol
Entropy at 298.15 K (vibrations below 60 cm^-1 counted as 60): 513.4 J/(mol K)
Rotational constants (GHz): 1.097, 0.284, 0.258

29
COc1ccc(C[C@@](O)(C#N)[C@@H]2CO2)cc1 C12H13NO3
H 3.6089 -1.3254 -3.2854
C -2.0461 1.0688 1.1936
H 2.8812 -1.1174 -4.8930
C -0.4979 -1.4067 -0.4406
H -1.4702 -1.7858 -0.1507
H -3.1436 2.4230 2.5267
H 2.9709 -0.0795 -1.4744
C 1.5382 -0.2762 0.1021
C -0.0584 -1.5951 -1.7386
H -0.9745 -1.2550 2.1498
H -1.8334 0.9023 0.1454
H 0.5900 -0.6075 2.6305
H 2.1708 0.2418 0.8108
C 2.7976 -0.8559 -3.8438
H 2.8593 0.2277 -3.7320
C 1.1937 -1.1143 -2.1272
O -1.3019 0.9589 3.4792
H -3.7922 2.3370 0.8022
H -0.6641 -2.1138 -2.4676
O 1.5378 -1.3420 -3.4209
C -3.1709 1.9094 1.5761
C 0.1038 1.9441 1.9180
N 0.8771 2.7764 1.7055
C -0.2134 -0.5130 1.9008
C -0.8729 0.8614 2.1406
H -2.1285 0.4604 3.5179
C 0.2905 -0.7394 0.5028
O -3.2492 0.4707 1.6738
C 1.9972 -0.4549 -1.2020